Calculated positions (bohr) and forces (hartree/bohr, ±0.00018), distorted molecules. Atoms in the order of the SMILES, hydrogens last

O=C(O)C/C=C\[C@@H]1C[C@H]1O

Energy above the relaxed shape: 0.0123 hartree

atom x y z Fx Fy Fz
O1 1.662 -1.947 -3.172 -0.0047 -0.0008 -0.0007
C2 1.688 0.289 -3.618 0.0109 -0.0002 0.0064
O3 3.765 1.439 -4.520 0.0141 -0.0133 -0.0042
C4 -0.357 2.177 -3.136 -0.0265 -0.0204 -0.0034
C5 -0.091 3.372 -0.594 0.0245 0.0213 0.0080
C6 -0.527 2.157 1.598 -0.0004 0.0153 0.0009
C7 -1.600 -0.406 1.762 0.0046 -0.0042 0.0049
C8 -2.044 -1.649 4.338 0.0051 -0.0362 -0.0785
C9 0.086 -2.567 2.536 0.0012 0.0075 0.0281
O10 -0.143 -4.949 1.352 0.0058 0.0272 -0.0119
H11 5.049 0.101 -4.674 -0.0106 0.0128 0.0010
H12 -2.168 1.133 -3.250 0.0088 0.0054 -0.0007
H13 -0.303 3.531 -4.646 -0.0007 0.0088 -0.0041
H14 0.855 5.277 -0.646 -0.0144 -0.0217 0.0071
H15 -0.143 3.163 3.381 -0.0007 -0.0057 -0.0101
H16 -2.895 -0.885 0.260 -0.0031 -0.0026 0.0007
H17 -3.626 -2.923 4.326 -0.0037 0.0007 0.0085
H18 -1.553 -0.623 5.888 0.0110 0.0228 0.0430
H19 2.017 -2.022 3.189 -0.0156 -0.0076 -0.0100
H20 0.379 -4.557 -0.393 -0.0055 -0.0090 0.0150

C=CC/C=N/OC(=O)CC#CC

Energy above the relaxed shape: 0.0259 hartree

atom x y z Fx Fy Fz
C1 -7.118 -5.367 5.562 0.0003 0.0000 0.0003
C2 -6.139 -3.303 4.508 -0.0003 -0.0005 0.0002
C3 -3.680 -2.128 5.298 0.0004 -0.0004 0.0000
C4 -1.783 -2.267 3.209 0.0001 0.0001 0.0002
N5 -0.984 -0.221 2.230 -0.0002 0.0001 -0.0001
O6 0.766 -0.820 0.289 0.0004 -0.0002 -0.0005
C7 1.576 1.280 -0.993 0.0022 0.0018 -0.0028
O8 0.885 3.385 -0.620 -0.0004 0.0006 0.0004
C9 3.480 0.388 -2.940 0.0149 0.0312 -0.0228
C10 4.540 2.565 -4.593 -0.1104 -0.2246 0.1718
C11 5.299 4.117 -5.777 0.0911 0.1862 -0.1420
C12 6.279 6.180 -7.322 0.0002 -0.0001 -0.0006
H13 -6.173 -6.321 7.106 -0.0001 0.0003 -0.0003
H14 -8.893 -6.146 4.924 0.0000 0.0000 -0.0001
H15 -7.122 -2.386 2.963 -0.0001 0.0001 -0.0001
H16 -3.940 -0.147 5.793 -0.0001 0.0003 0.0001
H17 -2.944 -3.123 6.949 0.0000 0.0001 -0.0002
H18 -1.149 -4.098 2.525 0.0000 0.0000 0.0000
H19 4.998 -0.576 -1.931 0.0009 0.0023 -0.0018
H20 2.564 -1.045 -4.103 0.0010 0.0021 -0.0018
H21 8.086 6.840 -6.596 -0.0001 0.0001 -0.0001
H22 4.968 7.762 -7.322 0.0001 0.0002 0.0000
H23 6.550 5.568 -9.267 0.0001 0.0003 0.0003